## Conformers (computed, gas phase, atoms numbered as in the SMILES, hydrogens last, ±0.1 kcal/mol)

### C=CCC=C=Cc1ccccc1

| conformer | shape | energy above the lowest (kcal/mol) |
| --- | --- | --- |
| 1 | C1-C2-C3-C4 8°; C2-C3-C4-C5 -117°; C5-C6-C7-C8 -1° | 0.00 |
| 2 | C1-C2-C3-C4 -117°; C2-C3-C4-C5 -112°; C5-C6-C7-C8 -177° | 0.06 |
| 3 | C1-C2-C3-C4 -117°; C2-C3-C4-C5 -114°; C5-C6-C7-C8 -178° | 0.12 |
| 4 | C1-C2-C3-C4 -122°; C2-C3-C4-C5 3°; C5-C6-C7-C8 -180° | 0.22 |
| 5 | C1-C2-C3-C4 10°; C2-C3-C4-C5 -116°; C5-C6-C7-C8 1° | 0.23 |

### C=CCC=C=Cc1ccco1

| conformer | shape | energy above the lowest (kcal/mol) |
| --- | --- | --- |
| 1 | C1-C2-C3-C4 -118°; C2-C3-C4-C5 -112°; C5-C6-C7-C8 180° | 0.00 |
| 2 | C1-C2-C3-C4 116°; C2-C3-C4-C5 115°; C5-C6-C7-C8 177° | 0.14 |
| 3 | C1-C2-C3-C4 -117°; C2-C3-C4-C5 -116°; C5-C6-C7-C8 2° | 0.49 |
| 4 | C1-C2-C3-C4 -120°; C2-C3-C4-C5 119°; C5-C6-C7-C8 -179° | 0.55 |
| 5 | C1-C2-C3-C4 -10°; C2-C3-C4-C5 117°; C5-C6-C7-C8 -2° | 0.61 |

### C=CCC=C=Cc1ccncc1

| conformer | shape | energy above the lowest (kcal/mol) |
| --- | --- | --- |
| 1 | C1-C2-C3-C4 -117°; C2-C3-C4-C5 -115°; C5-C6-C7-C8 179° | 0.00 |
| 2 | C1-C2-C3-C4 -116°; C2-C3-C4-C5 -115°; C5-C6-C7-C8 -180° | 0.07 |
| 3 | C1-C2-C3-C4 10°; C2-C3-C4-C5 -115°; C5-C6-C7-C8 0° | 0.16 |
| 4 | C1-C2-C3-C4 -117°; C2-C3-C4-C5 116°; C5-C6-C7-C8 -177° | 0.21 |
| 5 | C1-C2-C3-C4 120°; C2-C3-C4-C5 -118°; C5-C6-C7-C8 0° | 0.50 |

### CC#CC=C=CB(O)O

| conformer | shape | energy above the lowest (kcal/mol) |
| --- | --- | --- |
| 1 | C5-C6-B7-O8 -179°; C6-B7-O8-H15 -180°; C6-B7-O9-H16 1° | 0.00 |
| 2 | C5-C6-B7-O8 3°; C6-B7-O8-H15 1°; C6-B7-O9-H16 180° | 0.00 |
| 3 | C5-C6-B7-O8 178°; C6-B7-O8-H15 0°; C6-B7-O9-H16 -1° | 2.36 |
| 4 | C5-C6-B7-O8 -178°; C6-B7-O8-H15 0°; C6-B7-O9-H16 1° | 2.36 |
| 5 | C5-C6-B7-O8 -3°; C6-B7-O8-H15 180°; C6-B7-O9-H16 0° | 2.44 |

### CC#CC=C=CC(=O)O

| conformer | shape | energy above the lowest (kcal/mol) |
| --- | --- | --- |
| 1 | C5-C6-C7-O8 2°; C6-C7-O9-H15 -180° | 0.00 |
| 2 | C5-C6-C7-O8 2°; C6-C7-O9-H15 180° | 0.00 |

### CC#CC=C=CC(F)(F)F

| conformer | shape | energy above the lowest (kcal/mol) |
| --- | --- | --- |
| 1 | C5-C6-C7-F8 0° | 0.00 |
| 2 | C5-C6-C7-F8 -121° | 0.00 |
| 3 | C5-C6-C7-F8 122° | 0.00 |
| 4 | C5-C6-C7-F8 62° | 1.42 |